## Torsional energies of O=C=NC[N+](=O)[O-] (computed, gas phase, the rest relaxed at each angle, atoms numbered as in the SMILES, hydrogens last, ±0.1 kcal/mol)

C2-N3-C4-N5 angle (degrees)  torsional energy (kcal/mol)
0                            0.0
30                           0.1
60                           0.6
90                           1.8
120                          2.7
150                          3.2
180                          3.4
210                          3.2
240                          2.7
270                          1.8
300                          0.6
330                          0.1